# Conformers (computed, gas phase, atoms numbered as in the SMILES, hydrogens last, ±0.4 kJ/mol)

## C=CC(CCOC)(OC)OC

conformer  shape                                                                                        energy above the lowest (kJ/mol)
1          C1-C2-C3-C4 118°; C2-C3-C4-C5 -66°; C3-C4-C5-O6 -85°; C4-C5-O6-C7 177°; C2-C3-O8-C9 61°      0.0
2          C1-C2-C3-C4 -108°; C2-C3-C4-C5 -56°; C3-C4-C5-O6 -176°; C4-C5-O6-C7 178°; C2-C3-O8-C9 -179°  2.0
3          C1-C2-C3-C4 -80°; C2-C3-C4-C5 -62°; C3-C4-C5-O6 -179°; C4-C5-O6-C7 179°; C2-C3-O8-C9 63°     2.3
4          C1-C2-C3-C4 -118°; C2-C3-C4-C5 64°; C3-C4-C5-O6 168°; C4-C5-O6-C7 71°; C2-C3-O8-C9 -179°     2.7
5          C1-C2-C3-C4 114°; C2-C3-C4-C5 148°; C3-C4-C5-O6 176°; C4-C5-O6-C7 178°; C2-C3-O8-C9 177°     8.9

## CN[C@@H]1CCCC[C@H]1OCCCO

conformer  shape                                                                                                                                                                          energy above the lowest (kJ/mol)
1          C1-N2-C3-C4 -71°; C7-C8-O9-C10 -83°; C8-O9-C10-C11 177°; O9-C10-C11-C12 -62°; C10-C11-C12-O13 71°; N2 on C3 equatorial; O9 on C8 equatorial; hydrogen bond O13-H···O9 1.98 Å   0.0
2          C1-N2-C3-C4 -68°; C7-C8-O9-C10 -125°; C8-O9-C10-C11 -170°; O9-C10-C11-C12 56°; C10-C11-C12-O13 54°; N2 on C3 equatorial; O9 on C8 equatorial; hydrogen bond N2-H···O13 2.27 Å  7.5
3          C1-N2-C3-C4 78°; C7-C8-O9-C10 -79°; C8-O9-C10-C11 -172°; O9-C10-C11-C12 57°; C10-C11-C12-O13 -72°; N2 on C3 equatorial; O9 on C8 equatorial; hydrogen bond O13-H···O9 1.92 Å   7.6
4          C1-N2-C3-C4 -73°; C7-C8-O9-C10 -81°; C8-O9-C10-C11 179°; O9-C10-C11-C12 -180°; C10-C11-C12-O13 61°; N2 on C3 equatorial; O9 on C8 equatorial                                   11.9
5          C1-N2-C3-C4 -71°; C7-C8-O9-C10 -88°; C8-O9-C10-C11 -86°; O9-C10-C11-C12 -180°; C10-C11-C12-O13 61°; N2 on C3 equatorial; O9 on C8 equatorial                                   15.0

## C=C(/C=C/Br)C(F)(F)F

conformer  shape                               energy above the lowest (kJ/mol)
1          C1-C2-C3-C4 180°; C1-C2-C6-F7 121°  0.0
2          C1-C2-C3-C4 39°; C1-C2-C6-F7 122°   6.4

13
C=C(/C=C/Br)C(F)(F)F conformer 1, 0.0 kJ/mol
C -0.6285 1.2785 -1.2734
C -0.1350 0.3480 -0.4490
C -0.5435 0.2699 0.9508
C -0.1035 -0.6230 1.8391
Br -0.7069 -0.6175 3.6154
C 0.8640 -0.6494 -0.9695
F 2.0184 -0.5874 -0.2915
F 0.4100 -1.9047 -0.8488
F 1.1536 -0.4584 -2.2557
H -1.3491 1.9959 -0.9093
H -0.3267 1.3367 -2.3064
H -1.2651 1.0130 1.2649
H 0.6122 -1.4015 1.6334

13
C=C(/C=C/Br)C(F)(F)F conformer 2, 6.4 kJ/mol
C 0.4022 0.5423 -1.4637
C -0.2189 0.1934 -0.3358
C 0.2263 -0.8750 0.5696
C 1.5160 -1.0732 0.8349
Br 2.1141 -2.4594 1.9477
C -1.4746 0.9005 0.0920
F -2.4887 0.0319 0.2200
F -1.3155 1.4881 1.2841
F -1.8614 1.8410 -0.7682
H 0.0430 1.3571 -2.0719
H 1.2758 0.0002 -1.7938
H -0.5274 -1.4929 1.0400
H 2.3091 -0.4539 0.4451

## C=C(/C=C\Br)C(F)(F)F

conformer  shape                              energy above the lowest (kJ/mol)
1          C1-C2-C3-C4 36°; C1-C2-C6-F7 119°  0.0
2          C1-C2-C3-C4 -179°; C1-C2-C6-F7 0°  12.5

13
C=C(/C=C\Br)C(F)(F)F conformer 1, 0.0 kJ/mol
C 0.8052 -0.5513 1.2477
C 0.3860 -0.1266 0.0544
C -0.9911 -0.1576 -0.4470
C -2.1317 0.0409 0.2150
Br -2.3013 0.4546 2.0391
C 1.3798 0.4045 -0.9425
F 1.3777 -0.3367 -2.0623
F 2.6279 0.4170 -0.4785
F 1.0759 1.6555 -1.3103
H 0.1128 -0.9665 1.9616
H 1.8487 -0.4978 1.5163
H -1.1034 -0.3344 -1.5106
H -3.0864 -0.0014 -0.2831

13
C=C(/C=C\Br)C(F)(F)F conformer 2, 12.5 kJ/mol
C -1.3696 0.9539 0.8631
C -0.3435 0.2768 0.3308
C -0.4106 -0.1334 -1.0710
C 0.3898 -0.8065 -1.9058
Br 2.0732 -1.5711 -1.6106
C 0.8418 -0.0293 1.2079
F 0.6815 0.4512 2.4452
F 1.9634 0.5133 0.7261
F 1.0394 -1.3450 1.3287
H -2.2337 1.1898 0.2596
H -1.3641 1.2772 1.8907
H -1.3335 0.1867 -1.5426
H 0.0660 -0.9635 -2.9222